Calculated positions (Å), relaxed molecules. Atoms in the order of the SMILES, hydrogens last

atom,x (Å),y (Å),z (Å)
C1,0.133,-0.691,-1.111
C2,0.558,0.166,0.062
Br3,1.193,1.893,-0.547
C4,-0.570,0.374,1.054
F5,-1.634,0.951,0.501
F6,-0.961,-0.819,1.528
F7,-0.197,1.110,2.097
H8,0.970,-0.820,-1.792
H9,-0.687,-0.222,-1.648
H10,-0.187,-1.669,-0.755
H11,1.385,-0.275,0.611

SMILES: C[C@@H](Br)C(F)(F)F

atom,x (Å),y (Å),z (Å)
C1,-0.517,2.356,-2.455
O2,0.153,1.169,-2.024
C3,0.049,0.922,-0.709
O4,-0.551,1.656,0.045
C5,0.757,-0.328,-0.325
C6,0.941,-0.624,0.970
C7,0.458,0.174,2.141
C8,-1.050,0.078,2.341
C9,-1.671,1.201,3.125
O10,-1.693,-0.854,1.917
C11,1.213,-1.216,-1.426
C12,1.358,-2.694,-1.220
C13,0.222,-2.163,-2.051
H14,-1.577,2.295,-2.228
H15,-0.355,2.408,-3.526
H16,-0.097,3.228,-1.960
H17,1.465,-1.545,1.190
H18,0.919,-0.198,3.059
H19,0.722,1.226,2.047
H20,-1.110,1.382,4.042
H21,-1.617,2.107,2.520
H22,-2.705,0.969,3.355
H23,1.907,-0.761,-2.120
H24,2.171,-3.189,-1.727
H25,1.106,-3.105,-0.254
H26,-0.762,-2.197,-1.608
H27,0.257,-2.296,-3.121

SMILES: COC(=O)/C(=C\CC(C)=O)C1CC1